# Bond dissociation enthalpies, computed (gas phase, 298.15 K, some bonds left out, machine-learned potential, ±2 kJ/mol)

## C=CCC(C)C(=O)OC

bond  radicals formed                           bond dissociation enthalpy (kJ/mol)
C-C   allyl radical, [CH2]C=C + C[CH]C(=O)OC    284
C-C   C=CC[CH]C(=O)OC + methyl radical, [CH3]   350
C-H   C=C[CH]C(C)C(=O)OC + hydrogen atom, [H]   363
C-O   C=CCC(C)C([O])=O + methyl radical, [CH3]  367
C-H   C=CC[C](C)C(=O)OC + hydrogen atom, [H]    380
C-C   C=CC[CH]C + CO[C]=O                       388
C-O   C=CCC(C)[C]=O + methoxy radical, C[O]     420
C-C   vinyl radical, [CH]=C + [CH2]C(C)C(=O)OC  424
C-H   [CH2]C(CC=C)C(=O)OC + hydrogen atom, [H]  428
C-H   C=[C]CC(C)C(=O)OC + hydrogen atom, [H]    452
C-H   [CH]=CCC(C)C(=O)OC + hydrogen atom, [H]   465

## CCCSCC#N

bond  radicals formed                      bond dissociation enthalpy (kJ/mol)
C-S   CCC[S] + [CH2]C#N                    272
C-S   [CH2]CC + N#CC[S]                    320
C-C   ethyl radical, [CH2]C + [CH2]SCC#N   349
C-H   CCCS[CH]C#N + hydrogen atom, [H]     350
C-C   methyl radical, [CH3] + [CH2]CSCC#N  371
C-H   CC[CH]SCC#N + hydrogen atom, [H]     397
C-H   C[CH]CSCC#N + hydrogen atom, [H]     406
C-H   [CH2]CCSCC#N + hydrogen atom, [H]    426
C-C   [CH2]SCCC + [C]#N                    465

## C#CC(CC#N)C(=O)O

bond  radicals formed                           bond dissociation enthalpy (kJ/mol)
C-C   C#C[CH]C(=O)O + [CH2]C#N                  276
C-C   C#C[CH]CC#N + O=[C]O                      327
C-H   C#C[C](CC#N)C(=O)O + hydrogen atom, [H]   349
C-H   C#CC([CH]C#N)C(=O)O + hydrogen atom, [H]  399
C-O   C#CC([C]=O)CC#N + hydroxyl radical, [OH]  460
O-H   C#CC(CC#N)C([O])=O + hydrogen atom, [H]   466
C-C   [C]#C + N#CC[CH]C(=O)O                    485
C-C   C#CC([CH2])C(=O)O + [C]#N                 505
C-H   [C]#CC(CC#N)C(=O)O + hydrogen atom, [H]   561

## O=C1CCC(CO)O1

bond  radicals formed                            bond dissociation enthalpy (kJ/mol)
C-C   O=C1CC[CH]O1 + [CH2]O                      366
C-H   O=C1[CH]CC(CO)O1 + hydrogen atom, [H]      397
C-H   O=C1CCC([CH]O)O1 + hydrogen atom, [H]      399
C-O   [CH2]C1CCC(=O)O1 + hydroxyl radical, [OH]  403
C-H   O=C1CC[C](CO)O1 + hydrogen atom, [H]       405
C-H   O=C1C[CH]C(CO)O1 + hydrogen atom, [H]      416
O-H   [O]CC1CCC(=O)O1 + hydrogen atom, [H]       449

## O=C=CBr

bond  radicals formed                 bond dissociation enthalpy (kJ/mol)
C-Br  [CH]=C=O + bromine atom, [Br]   276
C-H   O=C=[C]Br + hydrogen atom, [H]  423

## COC1(C)COCSC1

bond  radicals formed                         bond dissociation enthalpy (kJ/mol)
C-O   methyl radical, [CH3] + CC1([O])COCSC1  344
C-O   methoxy radical, C[O] + C[C]1COCSC1     354
C-C   CO[C]1COCSC1 + methyl radical, [CH3]    359
C-H   COC1(C)CO[CH]SC1 + hydrogen atom, [H]   388
C-H   COC1(C)[CH]SCOC1 + hydrogen atom, [H]   392
C-H   [CH2]OC1(C)COCSC1 + hydrogen atom, [H]  401
C-H   COC1(C)[CH]OCSC1 + hydrogen atom, [H]   414
C-H   [CH2]C1(OC)COCSC1 + hydrogen atom, [H]  427